Calculated effects of one substituent (gas phase, 298.15 K, from a machine-learned potential, ±0.02 eV)

Bond dissociation enthalpy:

{"substituent": "carbamoyl", "molecule": "C#Cc1ccc(C(N)=O)cc1", "product": "C#Cc1c[c]c(C(N)=O)cc1 + [H]", "bond_dissociation_enthalpy_ev": 4.813}
{"substituent": "dimethylamino", "molecule": "C#Cc1ccc(N(C)C)cc1", "product": "C#Cc1c[c]c(N(C)C)cc1 + [H]", "bond_dissociation_enthalpy_ev": 4.830}
{"substituent": "tert-butyl", "molecule": "C#Cc1ccc(C(C)(C)C)cc1", "product": "C#Cc1c[c]c(C(C)(C)C)cc1 + [H]", "bond_dissociation_enthalpy_ev": 4.836}
{"substituent": "acetyl", "molecule": "C#Cc1ccc(C(C)=O)cc1", "product": "C#Cc1c[c]c(C(C)=O)cc1 + [H]", "bond_dissociation_enthalpy_ev": 4.859}
{"substituent": "isopropyl", "molecule": "C#Cc1ccc(C(C)C)cc1", "product": "C#Cc1c[c]c(C(C)C)cc1 + [H]", "bond_dissociation_enthalpy_ev": 4.864}
{"substituent": "hydroxymethyl", "molecule": "C#Cc1ccc(CO)cc1", "product": "C#Cc1c[c]c(CO)cc1 + [H]", "bond_dissociation_enthalpy_ev": 4.864}
{"substituent": "cyclopropyl", "molecule": "C#Cc1ccc(C2CC2)cc1", "product": "C#Cc1c[c]c(C2CC2)cc1 + [H]", "bond_dissociation_enthalpy_ev": 4.868}
{"substituent": "methylthio", "molecule": "C#Cc1ccc(SC)cc1", "product": "C#Cc1c[c]c(SC)cc1 + [H]", "bond_dissociation_enthalpy_ev": 4.871}
{"substituent": "aminomethyl", "molecule": "C#Cc1ccc(CN)cc1", "product": "C#Cc1c[c]c(CN)cc1 + [H]", "bond_dissociation_enthalpy_ev": 4.887}
{"substituent": "ethyl", "molecule": "C#Cc1ccc(CC)cc1", "product": "C#Cc1c[c]c(CC)cc1 + [H]", "bond_dissociation_enthalpy_ev": 4.888}
{"substituent": "phenyl", "molecule": "C#Cc1ccc(-c2ccccc2)cc1", "product": "C#Cc1c[c]c(-c2ccccc2)cc1 + [H]", "bond_dissociation_enthalpy_ev": 4.888}
{"substituent": "methyl", "molecule": "C#Cc1ccc(C)cc1", "product": "C#Cc1c[c]c(C)cc1 + [H]", "bond_dissociation_enthalpy_ev": 4.889}
{"substituent": "methoxy", "molecule": "C#Cc1ccc(OC)cc1", "product": "C#Cc1c[c]c(OC)cc1 + [H]", "bond_dissociation_enthalpy_ev": 4.889}
{"substituent": "H", "molecule": "C#Cc1ccccc1", "product": "C#Cc1c[c]ccc1 + [H]", "bond_dissociation_enthalpy_ev": 4.894}
{"substituent": "mercapto", "molecule": "C#Cc1ccc(S)cc1", "product": "C#Cc1c[c]c(S)cc1 + [H]", "bond_dissociation_enthalpy_ev": 4.901}
{"substituent": "vinyl", "molecule": "C#Cc1ccc(C=C)cc1", "product": "C#Cc1c[c]c(C=C)cc1 + [H]", "bond_dissociation_enthalpy_ev": 4.905}
{"substituent": "benzyl", "molecule": "C#Cc1ccc(Cc2ccccc2)cc1", "product": "C#Cc1c[c]c(Cc2ccccc2)cc1 + [H]", "bond_dissociation_enthalpy_ev": 4.906}
{"substituent": "acetamido", "molecule": "C#Cc1ccc(NC(C)=O)cc1", "product": "C#Cc1c[c]c(NC(C)=O)cc1 + [H]", "bond_dissociation_enthalpy_ev": 4.906}
{"substituent": "amino", "molecule": "C#Cc1ccc(N)cc1", "product": "C#Cc1c[c]c(N)cc1 + [H]", "bond_dissociation_enthalpy_ev": 4.917}
{"substituent": "hydroxy", "molecule": "C#Cc1ccc(O)cc1", "product": "C#Cc1c[c]c(O)cc1 + [H]", "bond_dissociation_enthalpy_ev": 4.921}
{"substituent": "formyl", "molecule": "C#Cc1ccc(C=O)cc1", "product": "C#Cc1c[c]c(C=O)cc1 + [H]", "bond_dissociation_enthalpy_ev": 4.925}
{"substituent": "acetoxy", "molecule": "C#Cc1ccc(OC(C)=O)cc1", "product": "C#Cc1c[c]c(OC(C)=O)cc1 + [H]", "bond_dissociation_enthalpy_ev": 4.930}
{"substituent": "methoxycarbonyl", "molecule": "C#Cc1ccc(C(=O)OC)cc1", "product": "C#Cc1c[c]c(C(=O)OC)cc1 + [H]", "bond_dissociation_enthalpy_ev": 4.940}
{"substituent": "carboxy", "molecule": "C#Cc1ccc(C(=O)O)cc1", "product": "C#Cc1c[c]c(C(=O)O)cc1 + [H]", "bond_dissociation_enthalpy_ev": 4.947}
{"substituent": "trifluoromethoxy", "molecule": "C#Cc1ccc(OC(F)(F)F)cc1", "product": "C#Cc1c[c]c(OC(F)(F)F)cc1 + [H]", "bond_dissociation_enthalpy_ev": 4.949}
{"substituent": "ethynyl", "molecule": "C#Cc1ccc(C#C)cc1", "product": "C#Cc1[c]cc(C#C)cc1 + [H]", "bond_dissociation_enthalpy_ev": 4.952}
{"substituent": "bromo", "molecule": "C#Cc1ccc(Br)cc1", "product": "C#Cc1c[c]c(Br)cc1 + [H]", "bond_dissociation_enthalpy_ev": 4.954}
{"substituent": "trifluoromethyl", "molecule": "C#Cc1ccc(C(F)(F)F)cc1", "product": "C#Cc1c[c]c(C(F)(F)F)cc1 + [H]", "bond_dissociation_enthalpy_ev": 4.961}
{"substituent": "methylsulfonyl", "molecule": "C#Cc1ccc(S(C)(=O)=O)cc1", "product": "C#Cc1c[c]c(S(C)(=O)=O)cc1 + [H]", "bond_dissociation_enthalpy_ev": 4.971}
{"substituent": "chloro", "molecule": "C#Cc1ccc(Cl)cc1", "product": "C#Cc1c[c]c(Cl)cc1 + [H]", "bond_dissociation_enthalpy_ev": 4.973}
{"substituent": "cyano", "molecule": "C#Cc1ccc(C#N)cc1", "product": "C#Cc1c[c]c(C#N)cc1 + [H]", "bond_dissociation_enthalpy_ev": 4.976}
{"substituent": "fluoro", "molecule": "C#Cc1ccc(F)cc1", "product": "C#Cc1c[c]c(F)cc1 + [H]", "bond_dissociation_enthalpy_ev": 5.005}
{"substituent": "nitro", "molecule": "C#Cc1ccc([N+](=O)[O-])cc1", "product": "C#Cc1c[c]c([N+](=O)[O-])cc1 + [H]", "bond_dissociation_enthalpy_ev": 5.021}

{"substituent": "carbamoyl", "molecule": "NC(=O)CCCCC(=O)O", "product": "NC(=O)CC[CH]CC(=O)O + [H]", "bond_dissociation_enthalpy_ev": 4.248}
{"substituent": "hydroxy", "molecule": "O=C(O)CCCCO", "product": "O=C(O)C[CH]CCO + [H]", "bond_dissociation_enthalpy_ev": 4.286}
{"substituent": "allyl", "molecule": "C=CCCCCCC(=O)O", "product": "C=CCCC[CH]CC(=O)O + [H]", "bond_dissociation_enthalpy_ev": 4.307}
{"substituent": "H", "molecule": "CCCCC(=O)O", "product": "CC[CH]CC(=O)O + [H]", "bond_dissociation_enthalpy_ev": 4.310}
{"substituent": "acetoxy", "molecule": "CC(=O)OCCCCC(=O)O", "product": "CC(=O)OCC[CH]CC(=O)O + [H]", "bond_dissociation_enthalpy_ev": 4.316}
{"substituent": "cyanomethyl", "molecule": "N#CCCCCCC(=O)O", "product": "N#CCCC[CH]CC(=O)O + [H]", "bond_dissociation_enthalpy_ev": 4.332}
{"substituent": "cyclopropyl", "molecule": "O=C(O)CCCCC1CC1", "product": "O=C(O)C[CH]CCC1CC1 + [H]", "bond_dissociation_enthalpy_ev": 4.333}
{"substituent": "nitro", "molecule": "O=C(O)CCCC[N+](=O)[O-]", "product": "O=C(O)C[CH]CC[N+](=O)[O-] + [H]", "bond_dissociation_enthalpy_ev": 4.342}
{"substituent": "4-methylphenyl", "molecule": "Cc1ccc(CCCCC(=O)O)cc1", "product": "Cc1ccc(CC[CH]CC(=O)O)cc1 + [H]", "bond_dissociation_enthalpy_ev": 4.349}

Proton affinity:

{"substituent": "cyano", "molecule": "C#CN1CCN(C#N)CC1", "product": "C#C[NH+]1CCN(C#N)CC1", "proton_affinity_ev": 8.667}
{"substituent": "nitro", "molecule": "C#CN1CCN([N+](=O)[O-])CC1", "product": "C#C[NH+]1CCN([N+](=O)[O-])CC1", "proton_affinity_ev": 8.676}
{"substituent": "formyl", "molecule": "C#CN1CCN(C=O)CC1", "product": "C#C[NH+]1CCN(C=O)CC1", "proton_affinity_ev": 8.823}
{"substituent": "trifluoromethyl", "molecule": "C#CN1CCN(C(F)(F)F)CC1", "product": "C#C[NH+]1CCN(C(F)(F)F)CC1", "proton_affinity_ev": 8.836}
{"substituent": "fluoro", "molecule": "C#CN1CCN(F)CC1", "product": "C#C[NH+]1CCN(F)CC1", "proton_affinity_ev": 8.856}
{"substituent": "chloro", "molecule": "C#CN1CCN(Cl)CC1", "product": "C#C[NH+]1CCN(Cl)CC1", "proton_affinity_ev": 8.892}
{"substituent": "carboxy", "molecule": "C#CN1CCN(C(=O)O)CC1", "product": "C#C[NH+]1CCN(C(=O)O)CC1", "proton_affinity_ev": 8.924}
{"substituent": "bromo", "molecule": "C#CN1CCN(Br)CC1", "product": "C#C[NH+]1CCN(Br)CC1", "proton_affinity_ev": 8.927}
{"substituent": "acetyl", "molecule": "C#CN1CCN(C(C)=O)CC1", "product": "C#C[NH+]1CCN(C(C)=O)CC1", "proton_affinity_ev": 8.942}
{"substituent": "ethynyl", "molecule": "C#CN1CCN(C#C)CC1", "product": "C#CN1CC[NH+](C#C)CC1", "proton_affinity_ev": 8.972}
{"substituent": "mercapto", "molecule": "C#CN1CCN(S)CC1", "product": "C#C[NH+]1CCN(S)CC1", "proton_affinity_ev": 9.007}
{"substituent": "methoxycarbonyl", "molecule": "C#CN1CCN(C(=O)OC)CC1", "product": "C#C[NH+]1CCN(C(=O)OC)CC1", "proton_affinity_ev": 9.016}
{"substituent": "acetoxy", "molecule": "C#CN1CCN(OC(C)=O)CC1", "product": "C#C[NH+]1CCN(OC(C)=O)CC1", "proton_affinity_ev": 9.024}
{"substituent": "vinyl", "molecule": "C#CN1CCN(C=C)CC1", "product": "C#C[NH+]1CCN(C=C)CC1", "proton_affinity_ev": 9.077}
{"substituent": "hydroxy", "molecule": "C#CN1CCN(O)CC1", "product": "C#C[NH+]1CCN(O)CC1", "proton_affinity_ev": 9.087}
{"substituent": "methylthio", "molecule": "C#CN1CCN(SC)CC1", "product": "C#C[NH+]1CCN(SC)CC1", "proton_affinity_ev": 9.089}
{"substituent": "amino", "molecule": "C#CN1CCN(N)CC1", "product": "C#C[NH+]1CCN(N)CC1", "proton_affinity_ev": 9.112}
{"substituent": "methoxy", "molecule": "C#CN1CCN(OC)CC1", "product": "C#C[NH+]1CCN(OC)CC1", "proton_affinity_ev": 9.134}
{"substituent": "phenyl", "molecule": "C#CN1CCN(c2ccccc2)CC1", "product": "C#C[NH+]1CCN(c2ccccc2)CC1", "proton_affinity_ev": 9.157}
{"substituent": "carbamoyl", "molecule": "C#CN1CCN(C(N)=O)CC1", "product": "C#C[NH+]1CCN(C(N)=O)CC1", "proton_affinity_ev": 9.170}
{"substituent": "methyl", "molecule": "C#CN1CCN(C)CC1", "product": "C#C[NH+]1CCN(C)CC1", "proton_affinity_ev": 9.188}
{"substituent": "H", "molecule": "C#CN1CCNCC1", "product": "C#C[NH+]1CCNCC1", "proton_affinity_ev": 9.206}
{"substituent": "dimethylamino", "molecule": "C#CN1CCN(N(C)C)CC1", "product": "C#C[NH+]1CCN(N(C)C)CC1", "proton_affinity_ev": 9.209}
{"substituent": "acetamido", "molecule": "C#CN1CCN(NC(C)=O)CC1", "product": "C#C[NH+]1CCN(NC(C)=O)CC1", "proton_affinity_ev": 9.216}
{"substituent": "cyclopropyl", "molecule": "C#CN1CCN(C2CC2)CC1", "product": "C#C[NH+]1CCN(C2CC2)CC1", "proton_affinity_ev": 9.224}
{"substituent": "benzyl", "molecule": "C#CN1CCN(Cc2ccccc2)CC1", "product": "C#C[NH+]1CCN(Cc2ccccc2)CC1", "proton_affinity_ev": 9.250}
{"substituent": "ethyl", "molecule": "C#CN1CCN(CC)CC1", "product": "C#C[NH+]1CCN(CC)CC1", "proton_affinity_ev": 9.254}
{"substituent": "isopropyl", "molecule": "C#CN1CCN(C(C)C)CC1", "product": "C#C[NH+]1CCN(C(C)C)CC1", "proton_affinity_ev": 9.301}
{"substituent": "tert-butyl", "molecule": "C#CN1CCN(C(C)(C)C)CC1", "product": "C#C[NH+]1CCN(C(C)(C)C)CC1", "proton_affinity_ev": 9.308}
{"substituent": "hydroxymethyl", "molecule": "C#CN1CCN(CO)CC1", "product": "C#C[NH+]1CCN(CO)CC1", "proton_affinity_ev": 9.332}
{"substituent": "aminomethyl", "molecule": "C#CN1CCN(CN)CC1", "product": "C#C[NH+]1CCN(CN)CC1", "proton_affinity_ev": 9.514}